**Reaction enthalpies from bond strengths, calculated (isolated molecules, 298.15 K, bond dissociation enthalpies in kJ/mol, from a machine-learned potential, ±1.9 kJ/mol)**

COC(=O)CC#N + [H][H] (hydrogen) -> C (methane) + N#CCC(=O)O: ΔH -92.0 kJ/mol
  broken: C-O in COC(=O)CC#N 376.5, H-H in [H][H] (hydrogen) 435.4
  formed: C-H in C (methane) 438.0, O-H in N#CCC(=O)O 465.9

C=C(C)C(=O)OC + O (water) -> C=C(C)C(=O)OO + C (methane): ΔH 233.7 kJ/mol
  broken: O-C in C=C(C)C(=O)OC 364.4, O-H in O (water) 496.4
  formed: O-O in C=C(C)C(=O)OO 189.1, C-H in C (methane) 438.0